# Conformers (computed, gas phase, atoms numbered as in the SMILES, hydrogens last, machine-learned potential, ±0.4 kJ/mol)

## C/C(=C\B(O)O)C(=O)O

conformer: shape, relative energy (kJ/mol)
- 1: C2-C3-B4-O5 -178°; C3-B4-O5-H14 0°; C3-B4-O6-H15 180°; C1-C2-C7-O8 179°; C2-C7-O9-H16 -180°, 0.0
- 2: C2-C3-B4-O5 -179°; C3-B4-O5-H14 0°; C3-B4-O6-H15 -180°; C1-C2-C7-O8 0°; C2-C7-O9-H16 180°, 3.4

## C/C(=C/B(O)O)CCO

- 1: C2-C3-B4-O5 -144°; C3-B4-O5-H14 -178°; C3-B4-O6-H15 6°; C1-C2-C7-C8 81°; C2-C7-C8-O9 68°; hydrogen bond O6-H···O9 1.83 Å, 0.0
- 2: C2-C3-B4-O5 -6°; C3-B4-O5-H14 -180°; C3-B4-O6-H15 -1°; C1-C2-C7-C8 -91°; C2-C7-C8-O9 63°, 16.1
- 3: C2-C3-B4-O5 8°; C3-B4-O5-H14 -179°; C3-B4-O6-H15 -179°; C1-C2-C7-C8 90°; C2-C7-C8-O9 -173°, 28.7

## C/C(=C\B(O)O)CCO

- 1: C2-C3-B4-O5 -7°; C3-B4-O5-H14 180°; C3-B4-O6-H15 -2°; C1-C2-C7-C8 -54°; C2-C7-C8-O9 -60°, 0.0
- 2: C2-C3-B4-O5 152°; C3-B4-O5-H14 177°; C3-B4-O6-H15 -4°; C1-C2-C7-C8 55°; C2-C7-C8-O9 52°, 1.1
- 3: C2-C3-B4-O5 180°; C3-B4-O5-H14 180°; C3-B4-O6-H15 -179°; C1-C2-C7-C8 -83°; C2-C7-C8-O9 175°, 12.0
- 4: C2-C3-B4-O5 -179°; C3-B4-O5-H14 180°; C3-B4-O6-H15 180°; C1-C2-C7-C8 84°; C2-C7-C8-O9 -178°, 12.1

## C/C(=C/B(O)O)CO

- 1: C2-C3-B4-O5 -158°; C3-B4-O5-H13 180°; C3-B4-O6-H14 6°; C1-C2-C7-O8 125°; C2-C7-O8-H17 -49°; hydrogen bond O6-H···O8 1.79 Å, 0.0
- 2: C2-C3-B4-O5 -161°; C3-B4-O5-H13 4°; C3-B4-O6-H14 180°; C1-C2-C7-O8 97°; C2-C7-O8-H17 73°; hydrogen bond O8-H···O6 2.12 Å, 5.6
- 3: C2-C3-B4-O5 -153°; C3-B4-O5-H13 2°; C3-B4-O6-H14 5°; C1-C2-C7-O8 118°; C2-C7-O8-H17 -50°; hydrogen bond O6-H···O8 1.83 Å, 11.0

## C/C(=C\B(O)O)CO

- 1: C2-C3-B4-O5 4°; C3-B4-O5-H13 -180°; C3-B4-O6-H14 0°; C1-C2-C7-O8 -60°; C2-C7-O8-H17 -60°, 0.0
- 2: C2-C3-B4-O5 -1°; C3-B4-O5-H13 -180°; C3-B4-O6-H14 -179°; C1-C2-C7-O8 61°; C2-C7-O8-H17 61°, 11.0
- 3: C2-C3-B4-O5 -2°; C3-B4-O5-H13 -180°; C3-B4-O6-H14 180°; C1-C2-C7-O8 -179°; C2-C7-O8-H17 58°, 12.4
- 4: C2-C3-B4-O5 1°; C3-B4-O5-H13 -180°; C3-B4-O6-H14 -180°; C1-C2-C7-O8 -57°; C2-C7-O8-H17 -61°, 14.2